Computed positions (Å) and forces (eV/Å, ±0.009), distorted molecules. Atoms in the order of the SMILES, hydrogens last

# C=C[C@H](Cl)N/C=C/CO

Energy above the relaxed shape: 3.52 eV

19
positions, forces
C -3.04 -0.04 1.61 -2.53 -1.35 2.35
C -1.93 -0.61 2.07 -0.46 -1.25 6.06
C -0.63 -0.84 1.50 -1.38 9.15 -1.24
Cl 0.63 -0.21 2.67 -0.16 -0.42 -0.46
N -0.68 -0.06 0.21 2.48 1.75 0.50
C 0.51 -0.24 -0.58 -0.90 5.86 -3.56
C 1.03 0.64 -1.64 -4.85 0.17 5.81
C 2.18 0.27 -2.47 -3.19 4.39 -0.20
O 3.26 1.02 -2.22 2.84 1.18 4.36
H -3.06 0.20 0.61 -0.52 0.75 -1.81
H -4.06 -0.13 2.25 2.74 0.66 -1.63
H -1.88 -0.89 3.25 -0.56 0.45 -2.82
H -0.44 -1.73 1.25 1.72 -7.01 -1.38
H -0.75 0.98 0.41 -0.38 -1.78 -0.05
H 0.77 -1.18 -0.52 2.02 -4.54 0.08
H 0.46 1.69 -1.56 1.73 -2.07 -0.79
H 2.28 -0.66 -2.26 1.18 -6.46 0.47
H 1.87 0.51 -3.42 -0.33 -0.21 -2.70
H 3.31 0.93 -1.19 0.55 0.73 -3.01

# Nc1ccc([C@H]2C=C2S)cc1

Energy above the relaxed shape: 5.04 eV

20
positions, forces
N -2.82 1.71 -1.35 -3.81 4.16 -3.33
C -1.65 1.24 -0.96 3.32 -4.20 -5.14
C -0.80 0.35 -1.83 -0.46 1.76 0.27
C 0.42 -0.29 -1.42 -7.00 6.52 7.91
C 0.84 -0.22 -0.04 -6.89 3.46 -4.04
C 1.84 -1.08 0.30 3.45 0.01 7.16
C 2.78 -0.59 1.58 -5.74 -6.92 -1.69
C 1.90 -1.67 1.82 5.36 7.29 -5.03
S 1.23 -2.72 2.80 -1.57 -2.36 2.57
C -0.14 0.60 0.66 6.77 -4.22 6.48
C -1.23 1.22 0.28 -3.07 2.89 5.90
H -2.89 1.93 -2.45 0.25 -0.73 3.43
H -3.17 2.58 -0.82 0.86 -2.13 -1.24
H -1.11 0.30 -2.89 0.37 -0.13 0.80
H 0.81 -0.71 -2.12 5.11 -5.31 -7.50
H 2.35 -1.49 -0.48 1.19 -1.58 -1.49
H 3.34 0.19 1.86 1.80 2.43 1.13
H 0.67 -3.33 1.78 -0.63 -0.80 -0.20
H 0.12 0.50 1.96 -1.01 0.69 -3.85
H -1.93 1.67 1.15 1.69 -0.82 -2.14

# O=C(O)[C@H](Cc1ccc([N+](=O)[O-])cc1)C(F)F

Energy above the relaxed shape: 1.40 eV

26
positions, forces
O 1.99 -0.19 -2.21 0.00 -0.04 0.00
C 1.19 -0.96 -1.75 0.04 0.05 -0.03
O 0.07 -1.35 -2.38 -0.04 -0.02 0.03
C 1.33 -1.59 -0.38 -0.04 0.00 -0.02
C 1.40 -0.49 0.69 0.07 0.31 -0.19
C 0.14 0.34 0.70 -1.16 -3.78 2.71
C -0.99 -0.11 1.39 -0.16 -0.86 0.58
C -2.17 0.62 1.38 -0.05 -0.01 0.02
C -2.20 1.81 0.66 -0.92 0.39 0.09
N -3.44 2.59 0.64 -0.11 -0.09 0.09
O -4.40 2.14 1.25 -0.06 0.03 0.00
O -3.44 3.64 0.01 0.04 -0.01 0.00
C -1.09 2.29 -0.02 -4.68 1.62 0.73
C -0.10 1.47 0.11 9.66 3.62 -5.74
C 2.60 -2.41 -0.37 0.04 -0.01 0.00
F 2.75 -3.01 0.84 -0.01 0.01 -0.01
F 2.51 -3.41 -1.29 -0.01 0.02 0.02
H 0.06 -0.89 -3.23 0.01 0.01 -0.02
H 0.49 -2.26 -0.20 0.00 0.00 0.00
H 1.55 -0.96 1.65 -0.07 0.04 -0.01
H 2.26 0.14 0.48 -0.02 0.03 -0.02
H -0.94 -1.04 1.94 -0.12 -0.05 0.07
H -3.05 0.29 1.90 0.02 0.01 -0.01
H -1.16 3.22 -0.56 0.35 -0.14 -0.05
H 0.95 1.90 -0.54 -2.80 -1.15 1.74
H 3.49 -1.83 -0.59 -0.01 0.00 0.00